Deprotonation enthalpies (computed, isolated molecules, 298.15 K, machine-learned potential, ±2 kJ/mol)

**CCCC(=O)N(C)CC(C)C**

ion formed: atom, deprotonation enthalpy (kJ/mol)
- CC[CH-]C(=O)N(C)CC(C)C: C, 1564

**OCc1cc(-c2cccs2)no1**

- [O-]Cc1cc(-c2cccs2)no1: O, 1505

**C=CCCSSCC(=O)O**

- C=CCCSSCC(=O)[O-]: O, 1392
- C=CCCSS[CH-]C(=O)O: C, 1436